## Calculated effects of one substituent (isolated molecules, 298.15 K, ±3 kJ/mol)

### Bond dissociation enthalpy

substituent: molecule | product | bond dissociation enthalpy (kJ/mol)
phenyl: CC(=O)NCOC(=O)C(N)c1ccccc1 | [CH2]NC(C)=O + NC(C([O])=O)c1ccccc1 | 365.5
acetoxy: CC(=O)NCOC(=O)C(N)OC(C)=O | [CH2]NC(C)=O + CC(=O)OC(N)C([O])=O | 365.7
acetamido: CC(=O)NCOC(=O)C(N)NC(C)=O | [CH2]NC(C)=O + CC(=O)NC(N)C([O])=O | 367.8
methoxy: COC(N)C(=O)OCNC(C)=O | COC(N)C([O])=O + [CH2]NC(C)=O | 368.3
carboxy: CC(=O)NCOC(=O)C(N)C(=O)O | [CH2]NC(C)=O + NC(C([O])=O)C(=O)O | 368.5
methylsulfonyl: CC(=O)NCOC(=O)C(N)S(C)(=O)=O | [CH2]NC(C)=O + CS(=O)(=O)C(N)C([O])=O | 370.1
carbamoyl: CC(=O)NCOC(=O)C(N)C(N)=O | [CH2]NC(C)=O + NC(=O)C(N)C([O])=O | 370.5
trifluoromethyl: CC(=O)NCOC(=O)C(N)C(F)(F)F | [CH2]NC(C)=O + NC(C([O])=O)C(F)(F)F | 371.1
fluoro: CC(=O)NCOC(=O)C(N)F | [CH2]NC(C)=O + NC(F)C([O])=O | 373.2
chloro: CC(=O)NCOC(=O)C(N)Cl | [CH2]NC(C)=O + NC(Cl)C([O])=O | 376.4
bromo: CC(=O)NCOC(=O)C(N)Br | [CH2]NC(C)=O + NC(Br)C([O])=O | 377.1
nitro: CC(=O)NCOC(=O)C(N)[N+](=O)[O-] | [CH2]NC(C)=O + NC(C([O])=O)[N+](=O)[O-] | 379.6

phenyl: Cc1ccc(NC(=O)Nc2ccccc2)cc1 | Cc1ccc([NH])cc1 + O=[C]Nc1ccccc1 | 334.6
H: Cc1ccc(NC(N)=O)cc1 | Cc1ccc([NH])cc1 + N[C]=O | 335.1
4-aminophenyl: Cc1ccc(NC(=O)Nc2ccc(N)cc2)cc1 | Cc1ccc([NH])cc1 + Nc1ccc(N[C]=O)cc1 | 336.3
aminomethyl: Cc1ccc(NC(=O)NCN)cc1 | Cc1ccc([NH])cc1 + NCN[C]=O | 336.6
4-pyridyl: Cc1ccc(NC(=O)Nc2ccncc2)cc1 | Cc1ccc([NH])cc1 + O=[C]Nc1ccncc1 | 339.3
ethynyl: C#CNC(=O)Nc1ccc(C)cc1 | C#CN[C]=O + Cc1ccc([NH])cc1 | 360.7

### Deprotonation enthalpy

substituent: molecule | product | deprotonation enthalpy (kJ/mol)
cyano: CC(C)(C)c1ccc2c(C#N)c[nH]c2c1 | CC(C)(C)c1ccc2c(C#N)c[n-]c2c1 | 1390.9
trifluoromethyl: CC(C)(C)c1ccc2c(C(F)(F)F)c[nH]c2c1 | CC(C)(C)c1ccc2c(C(F)(F)F)c[n-]c2c1 | 1411.9
methoxycarbonyl: COC(=O)c1c[nH]c2cc(C(C)(C)C)ccc12 | COC(=O)c1c[n-]c2cc(C(C)(C)C)ccc12 | 1414.1
carbamoyl: CC(C)(C)c1ccc2c(C(N)=O)c[nH]c2c1 | CC(C)(C)c1ccc2c(C(N)=O)c[n-]c2c1 | 1414.8
ethynyl: C#Cc1c[nH]c2cc(C(C)(C)C)ccc12 | C#Cc1c[n-]c2cc(C(C)(C)C)ccc12 | 1427.0
acetamido: CC(=O)Nc1c[nH]c2cc(C(C)(C)C)ccc12 | CC(=O)Nc1c[n-]c2cc(C(C)(C)C)ccc12 | 1427.0
chloro: CC(C)(C)c1ccc2c(Cl)c[nH]c2c1 | CC(C)(C)c1ccc2c(Cl)c[n-]c2c1 | 1431.7
mercapto: CC(C)(C)c1ccc2c(S)c[nH]c2c1 | CC(C)(C)c1ccc2c(S)c[n-]c2c1 | 1432.8
methylthio: CSc1c[nH]c2cc(C(C)(C)C)ccc12 | CSc1c[n-]c2cc(C(C)(C)C)ccc12 | 1434.3
vinyl: C=Cc1c[nH]c2cc(C(C)(C)C)ccc12 | C=Cc1c[n-]c2cc(C(C)(C)C)ccc12 | 1437.1
hydroxymethyl: CC(C)(C)c1ccc2c(CO)c[nH]c2c1 | CC(C)(C)c1ccc2c(CO)c[n-]c2c1 | 1440.4
tert-butyl: CC(C)(C)c1ccc2c(C(C)(C)C)c[nH]c2c1 | CC(C)(C)c1ccc2c(C(C)(C)C)c[n-]c2c1 | 1460.0
cyclopropyl: CC(C)(C)c1ccc2c(C3CC3)c[nH]c2c1 | CC(C)(C)c1ccc2c(C3CC3)c[n-]c2c1 | 1460.4
H: CC(C)(C)c1ccc2cc[nH]c2c1 | CC(C)(C)c1ccc2cc[n-]c2c1 | 1462.6
isopropyl: CC(C)c1c[nH]c2cc(C(C)(C)C)ccc12 | CC(C)c1c[n-]c2cc(C(C)(C)C)ccc12 | 1463.0
dimethylamino: CN(C)c1c[nH]c2cc(C(C)(C)C)ccc12 | CN(C)c1c[n-]c2cc(C(C)(C)C)ccc12 | 1463.8
ethyl: CCc1c[nH]c2cc(C(C)(C)C)ccc12 | CCc1c[n-]c2cc(C(C)(C)C)ccc12 | 1463.8
methoxy: COc1c[nH]c2cc(C(C)(C)C)ccc12 | COc1c[n-]c2cc(C(C)(C)C)ccc12 | 1464.4
methyl: Cc1c[nH]c2cc(C(C)(C)C)ccc12 | Cc1c[n-]c2cc(C(C)(C)C)ccc12 | 1467.2
amino: CC(C)(C)c1ccc2c(N)c[nH]c2c1 | CC(C)(C)c1ccc2c(N)c[n-]c2c1 | 1469.4